Computed conformers (gas phase, atoms numbered as in the SMILES, hydrogens last, machine-learned potential, ±0.1 kcal/mol):

C[S@@](=O)/C=C/[C@H]1C[C@H]1CF:

conformer  shape                                                   energy above the lowest (kcal/mol)
1          C1-S2-C4-C5 -114°; C4-C5-C6-C7 151°; C7-C8-C9-F10 150°  0.00
2          C1-S2-C4-C5 -119°; C4-C5-C6-C7 150°; C7-C8-C9-F10 -84°  0.51
3          C1-S2-C4-C5 -119°; C4-C5-C6-C7 17°; C7-C8-C9-F10 153°   1.27
4          C1-S2-C4-C5 -118°; C4-C5-C6-C7 18°; C7-C8-C9-F10 -76°   1.37
5          C1-S2-C4-C5 117°; C4-C5-C6-C7 11°; C7-C8-C9-F10 148°    1.90

C[S@@](=O)/C=C\[C@H]1C[C@@H]1CF:

conformer  shape                                                   energy above the lowest (kcal/mol)
1          C1-S2-C4-C5 90°; C4-C5-C6-C7 164°; C7-C8-C9-F10 -145°   0.00
2          C1-S2-C4-C5 119°; C4-C5-C6-C7 151°; C7-C8-C9-F10 82°    0.58
3          C1-S2-C4-C5 -151°; C4-C5-C6-C7 -126°; C7-C8-C9-F10 80°  2.43
4          C1-S2-C4-C5 122°; C4-C5-C6-C7 -33°; C7-C8-C9-F10 -34°   3.30
5          C1-S2-C4-C5 119°; C4-C5-C6-C7 -30°; C7-C8-C9-F10 81°    3.56

CS(=O)(=O)C=C=CC[SiH3]:

conformer  shape                                 energy above the lowest (kcal/mol)
1          C1-S2-C5-C6 -105°; C6-C7-C8-Si9 -94°  0.00
2          C1-S2-C5-C6 109°; C6-C7-C8-Si9 101°   0.01
3          C1-S2-C5-C6 -104°; C6-C7-C8-Si9 -90°  0.02
4          C1-S2-C5-C6 35°; C6-C7-C8-Si9 112°    0.98
5          C1-S2-C5-C6 -42°; C6-C7-C8-Si9 108°   1.28